## Reaction energies, calculated (isolated molecules, 298.15 K, ±0.03 eV)

reaction: type | ΔH (eV)
C#Cc1ncc(C#N)cn1 + water, O -> C#Cc1ncc(C(N)=O)cn1: addition of water to the C≡N bond | -0.829
C#Cc1ncc(C#N)cn1 + methane, C -> acetylene, C#C + Cc1ncc(C#N)cn1: exchange of groups with methane | 0.035
C#Cc1ncc(C#N)cn1 + nitric acid, O[N+](=O)[O-] -> C#Cc1ncc(C#N)c([N+](=O)[O-])n1 + water, O: nitration of the aromatic ring with nitric acid | -0.877
C#Cc1ncc(C#N)cn1 + methane, C -> C#Cc1ncc(C)cn1 + hydrogen cyanide, C#N: exchange of groups with methane | 0.221
C#Cc1ncc(C#N)cn1 + hydrogen, [H][H] -> C=Cc1ncc(C#N)cn1: hydrogenation of the C#C bond to C=C | -2.063
C#Cc1ncc(C#N)cn1 + chlorine, ClCl -> C#Cc1ncc(C#N)c(Cl)n1 + hydrogen chloride, Cl: chlorination of the aromatic ring | -1.246
CN(C)CNS(=O)(=O)CC(=O)O + chlorine, ClCl -> CN(C)CNS(=O)(=O)C(Cl)C(=O)O + hydrogen chloride, Cl: chlorination of a saturated carbon | -0.916
CN(C)CNS(=O)(=O)CC(=O)O + methylamine, CN -> CNC(=O)CS(=O)(=O)NCN(C)C + water, O: condensation of the acid with methylamine | -0.481
CN(C)CNS(=O)(=O)CC(=O)O + methane, C -> CCS(=O)(=O)NCN(C)C + formic acid, O=CO: exchange of groups with methane | 0.219
CN(C)CNS(=O)(=O)CC(=O)O -> CN(C)CNS(C)(=O)=O + carbon dioxide, O=C=O: loss of carbon dioxide | -0.429
CN(C)CNS(=O)(=O)CC(=O)O + chlorine, ClCl -> CN(CCl)CNS(=O)(=O)CC(=O)O + hydrogen chloride, Cl: chlorination of a saturated carbon | -1.509
CN(C)CNS(=O)(=O)CC(=O)O + methanol, CO -> COC(=O)CS(=O)(=O)NCN(C)C + water, O: esterification with methanol | -0.256
CN(C)CNS(=O)(=O)CC(=O)O + methane, C -> acetic acid, CC(=O)O + CN(C)CNS(C)(=O)=O: exchange of groups with methane | -0.034
C=CN1CCN(C(=O)OC)CC1 + hydrogen, [H][H] -> CCN1CCN(C(=O)OC)CC1: hydrogenation of the C=C bond | -1.116
C=CN1CCN(C(=O)OC)CC1 + water, O -> C=CN1CCN(C(=O)O)CC1 + methanol, CO: hydrolysis of the C(=O)-O bond | 0.177
C=CN1CCN(C(=O)OC)CC1 + hydrogen chloride, Cl -> COC(=O)N1CCN(C(C)Cl)CC1: addition of hydrogen chloride to the C=C bond | -0.752
C=CN1CCN(C(=O)OC)CC1 + hydrogen bromide, Br -> COC(=O)N1CCN(CCBr)CC1: addition of hydrogen bromide to the C=C bond | -0.506
C=CN1CCN(C(=O)OC)CC1 + water, O -> COC(=O)N1CCN(C(C)O)CC1: addition of water to the C=C bond | -0.508
C=CN1CCN(C(=O)OC)CC1 + bromine, BrBr -> COC(=O)N1CCN(C(Br)CBr)CC1: addition of bromine to the C=C bond | -1.136
C=CN1CCN(C(=O)OC)CC1 + chlorine, ClCl -> C=CN1CCN(C(=O)OCCl)CC1 + hydrogen chloride, Cl: chlorination of a saturated carbon | -1.204
C=CN1CCN(C(=O)OC)CC1 + hydrogen bromide, Br -> COC(=O)N1CCN(C(C)Br)CC1: addition of hydrogen bromide to the C=C bond | -0.879
O=C(O)CC(=O)NCC1CC1 + hydrogen, [H][H] -> CC(C)CNC(=O)CC(=O)O: opening of the three-membered ring with hydrogen | -1.650
O=C(O)CC(=O)NCC1CC1 -> CC(=O)NCC1CC1 + carbon dioxide, O=C=O: loss of carbon dioxide | -0.290
O=C(O)CC(=O)NCC1CC1 + methane, C -> CCC(=O)NCC1CC1 + formic acid, O=CO: exchange of groups with methane | 0.431
O=C(O)CC(=O)NCC1CC1 + chlorine, ClCl -> O=C(O)CC(=O)NCC1(Cl)CC1 + hydrogen chloride, Cl: chlorination of a saturated carbon | -1.333
O=C(O)CC(=O)NCC1CC1 + water, O -> aminomethylcyclopropane, NCC1CC1 + malonic acid, O=C(O)CC(=O)O: hydrolysis of the C(=O)-N bond | 0.429
O=C(O)CC(=O)NCC1CC1 + methane, C -> propionic acid, CCC(=O)O + O=CNCC1CC1: exchange of groups with methane | 0.360
O=C(O)CC(=O)NCC1CC1 + chlorine, ClCl -> O=C(O)C(Cl)C(=O)NCC1CC1 + hydrogen chloride, Cl: chlorination of a saturated carbon | -1.059
O=C(O)CC(=O)NCC1CC1 + methylamine, CN -> CNC(=O)CC(=O)NCC1CC1 + water, O: condensation of the acid with methylamine | -0.358